Conformers (computed, gas phase, atoms numbered as in the SMILES, hydrogens last, ±0.1 kcal/mol)

Cn1nc(OC(=O)n2nnnc2SCC(C)(C)C)cc1P(C)C

| conformer | shape | relative energy (kcal/mol) |
| --- | --- | --- |
| 1 | N3-C4-O5-C6 177°; C4-O5-C6-O7 0°; O5-C6-N8-N9 -2°; N11-C12-S13-C14 3°; C12-S13-C14-C15 99° | 0.00 |
| 2 | N3-C4-O5-C6 -165°; C4-O5-C6-O7 0°; O5-C6-N8-N9 4°; N11-C12-S13-C14 -4°; C12-S13-C14-C15 -98° | 0.03 |
| 3 | N3-C4-O5-C6 97°; C4-O5-C6-O7 3°; O5-C6-N8-N9 0°; N11-C12-S13-C14 2°; C12-S13-C14-C15 99° | 0.20 |
| 4 | N3-C4-O5-C6 103°; C4-O5-C6-O7 1°; O5-C6-N8-N9 0°; N11-C12-S13-C14 0°; C12-S13-C14-C15 -177° | 0.65 |
| 5 | N3-C4-O5-C6 -90°; C4-O5-C6-O7 -3°; O5-C6-N8-N9 180°; N11-C12-S13-C14 -2°; C12-S13-C14-C15 -99° | 1.47 |

CO[C@@H](O)[C@@H](O)CP(C)C

| conformer | shape | relative energy (kcal/mol) |
| --- | --- | --- |
| 1 | C1-O2-C3-O4 62°; O2-C3-O4-H15 79°; O2-C3-C5-O6 -68°; C3-C5-O6-H17 65°; C3-C5-C7-P8 63°; hydrogen bond O4-H···O6 2.18 Å | 0.00 |
| 2 | C1-O2-C3-O4 66°; O2-C3-O4-H15 62°; O2-C3-C5-O6 -172°; C3-C5-O6-H17 29°; C3-C5-C7-P8 -63°; hydrogen bond O6-H···O4 2.14 Å | 0.09 |
| 3 | C1-O2-C3-O4 64°; O2-C3-O4-H15 77°; O2-C3-C5-O6 -64°; C3-C5-O6-H17 60°; C3-C5-C7-P8 161°; hydrogen bond O4-H···O6 2.25 Å | 1.49 |
| 4 | C1-O2-C3-O4 65°; O2-C3-O4-H15 88°; O2-C3-C5-O6 64°; C3-C5-O6-H17 -50°; C3-C5-C7-P8 89° | 1.64 |
| 5 | C1-O2-C3-O4 69°; O2-C3-O4-H15 61°; O2-C3-C5-O6 54°; C3-C5-O6-H17 -48°; C3-C5-C7-P8 170°; hydrogen bond O6-H···O2 2.18 Å | 2.39 |

CO[C@@H](O)[C@H](O)CP(C)C

| conformer | shape | relative energy (kcal/mol) |
| --- | --- | --- |
| 1 | C1-O2-C3-O4 62°; O2-C3-O4-H15 76°; O2-C3-C5-O6 -65°; C3-C5-O6-H17 62°; C3-C5-C7-P8 -172°; hydrogen bond O4-H···O6 2.25 Å | 0.00 |
| 2 | C1-O2-C3-O4 62°; O2-C3-O4-H15 76°; O2-C3-C5-O6 -64°; C3-C5-O6-H17 58°; C3-C5-C7-P8 -163°; hydrogen bond O4-H···O6 2.27 Å | 0.38 |
| 3 | C1-O2-C3-O4 62°; O2-C3-O4-H15 82°; O2-C3-C5-O6 -67°; C3-C5-O6-H17 60°; C3-C5-C7-P8 61°; hydrogen bond O4-H···O6 2.23 Å | 0.43 |
| 4 | C1-O2-C3-O4 63°; O2-C3-O4-H15 158°; O2-C3-C5-O6 -175°; C3-C5-O6-H17 -81°; C3-C5-C7-P8 64°; hydrogen bond O4-H···O6 2.20 Å | 1.20 |
| 5 | C1-O2-C3-O4 62°; O2-C3-O4-H15 80°; O2-C3-C5-O6 -72°; C3-C5-O6-H17 65°; C3-C5-C7-P8 61°; hydrogen bond O4-H···O6 2.18 Å | 2.14 |

CC(=O)OC1=CCC[C@@H]1Cc1ccccc1

| conformer | shape | relative energy (kcal/mol) |
| --- | --- | --- |
| 1 | C1-C2-O4-C5 -170°; C2-O4-C5-C6 -133°; C8-C9-C10-C11 -179°; C9-C10-C11-C12 -68° | 0.00 |
| 2 | C1-C2-O4-C5 -172°; C2-O4-C5-C6 -113°; C8-C9-C10-C11 176°; C9-C10-C11-C12 124° | 0.22 |
| 3 | C1-C2-O4-C5 178°; C2-O4-C5-C6 0°; C8-C9-C10-C11 -52°; C9-C10-C11-C12 97° | 0.78 |
| 4 | C1-C2-O4-C5 180°; C2-O4-C5-C6 5°; C8-C9-C10-C11 70°; C9-C10-C11-C12 74° | 1.44 |
| 5 | C1-C2-O4-C5 -175°; C2-O4-C5-C6 -124°; C8-C9-C10-C11 -51°; C9-C10-C11-C12 -74° | 1.48 |